Calculated positions (Å), a relaxed molecule. Atoms in the order of the SMILES, hydrogens last

# COO[C@H]1CCC[C@H]1N(C)C

| atom | x (Å) | y (Å) | z (Å) |
| --- | --- | --- | --- |
| C1 | 3.21 | -0.46 | -1.58 |
| O2 | 2.71 | 0.29 | -0.49 |
| O3 | 1.26 | 0.23 | -0.66 |
| C4 | 0.74 | 0.03 | 0.65 |
| C5 | 0.97 | 1.24 | 1.53 |
| C6 | 0.00 | 2.30 | 0.99 |
| C7 | -1.15 | 1.50 | 0.32 |
| C8 | -0.79 | 0.02 | 0.50 |
| N9 | -1.30 | -0.83 | -0.56 |
| C10 | -0.85 | -2.20 | -0.39 |
| C11 | -2.75 | -0.79 | -0.58 |
| H12 | 2.88 | -0.04 | -2.53 |
| H13 | 2.90 | -1.50 | -1.51 |
| H14 | 4.29 | -0.39 | -1.50 |
| H15 | 1.14 | -0.89 | 1.06 |
| H16 | 2.01 | 1.56 | 1.52 |
| H17 | 0.71 | 0.97 | 2.56 |
| H18 | -0.36 | 2.96 | 1.77 |
| H19 | 0.50 | 2.92 | 0.25 |
| H20 | -1.21 | 1.72 | -0.74 |
| H21 | -2.12 | 1.73 | 0.76 |
| H22 | -1.17 | -0.33 | 1.48 |
| H23 | 0.23 | -2.26 | -0.48 |
| H24 | -1.15 | -2.62 | 0.58 |
| H25 | -1.29 | -2.82 | -1.17 |
| H26 | -3.09 | 0.22 | -0.79 |
| H27 | -3.19 | -1.12 | 0.37 |
| H28 | -3.11 | -1.44 | -1.37 |